Bond lengths and angles of C#CCNC(=O)c1cccc(C(N)=O)c1 (computed, isolated molecules, atoms numbered as in the SMILES, hydrogens last):

bond: length (Å)
C1#C2: 1.204
C2-C3: 1.460
C3-N4: 1.452
N4-C5: 1.357
C5=O6: 1.221
C5-C7: 1.495
C7:C8: 1.393
C8:C9: 1.392
C9:C10: 1.387
C10:C11: 1.395
C11-C12: 1.499
C12-N13: 1.361
C12=O14: 1.217
C11:C15: 1.390
C15:C7: 1.393

angle: value (degrees)
C1-C2-C3: 178.9
C2-C3-N4: 110.0
C3-N4-C5: 119.2
N4-C5-O6: 121.6
N4-C5-C7: 116.5
O6-C5-C7: 122.0
C5-C7-C8: 123.4
C5-C7-C15: 116.9
C8-C7-C15: 119.6
C7-C8-C9: 120.0
C8-C9-C10: 120.2
C9-C10-C11: 120.1
C10-C11-C12: 117.3
C10-C11-C15: 119.6